Geometry of c1cc(CC[C@]23CCC[C@H]2CCCCN3)c2sncc2c1, C18H24N2S (calculated, gas phase, Å, at the energy minimum):

Rotational constants (GHz): 0.487, 0.214, 0.188

45
c1cc(CC[C@]23CCC[C@H]2CCCCN3)c2sncc2c1 C18H24N2S
C -2.4209 -3.2075 -0.6086
C -1.5632 -2.7179 0.3956
C -1.7188 -1.4620 0.9580
C -0.7844 -0.9309 2.0090
C 0.0532 0.2843 1.5875
C 1.0211 0.0992 0.3955
C 1.9201 -1.1246 0.5914
C 2.8600 -0.7140 1.7164
C 3.1560 0.7651 1.4070
C 2.0369 1.2733 0.4546
C 2.6041 1.7067 -0.8992
C 1.6926 2.6306 -1.7066
C 0.4931 1.9596 -2.3620
C -0.3653 1.1632 -1.3919
N 0.3533 -0.0081 -0.8968
C -2.8066 -0.7015 0.4891
S -3.3445 0.8646 0.9714
N -4.6360 0.9035 -0.0767
C -4.6858 -0.1982 -0.7769
C -3.6725 -1.1745 -0.5102
C -3.4712 -2.4458 -1.0724
H -2.2462 -4.1932 -1.0153
H -0.7461 -3.3414 0.7360
H -1.3763 -0.6410 2.8824
H -0.1279 -1.7380 2.3365
H -0.6066 1.1232 1.3534
H 0.6262 0.6013 2.4623
H 1.3652 -2.0425 0.7868
H 2.4765 -1.2706 -0.3362
H 2.3662 -0.8197 2.6833
H 3.7643 -1.3192 1.7513
H 4.1192 0.8539 0.9038
H 3.2191 1.3650 2.3143
H 1.5460 2.1466 0.8944
H 3.5324 2.2477 -0.6996
H 2.8716 0.8269 -1.4901
H 1.3398 3.4288 -1.0446
H 2.2855 3.1179 -2.4834
H 0.8358 1.2761 -3.1417
H -0.1234 2.7233 -2.8434
H -1.2628 0.8157 -1.9074
H -0.7122 1.8180 -0.5821
H -0.2580 -0.8110 -0.8863
H -5.4768 -0.3175 -1.5051
H -4.1326 -2.8154 -1.8434